Conformers (calculated, gas phase, atoms numbered as in the SMILES, hydrogens last, machine-learned potential, ±0.4 kJ/mol)

C(#C[C@@H]1CS[C@@H]2OC[C@H]3CCCCO[C@H]3[C@@H]2C1)C1CC1:

conformer: shape | energy above the lowest (kJ/mol)
- 1: C2 on C3 equatorial; O7 on C6 axial; C15 on C16 equatorial; S5 on C6 equatorial; C10 on C9 equatorial; O14 on C15 axial; C17 on C16 axial | 0.00
- 2: differs in other angles | 28.28
- 3: differs in other angles | 30.76
- 4: differs in other angles | 31.76

C(#C[C@@H]1CS[C@@H]2OC[C@H]3CCCCO[C@H]3[C@H]2C1)C1CC1:

- 1: C2 on C3 axial; O7 on C6 equatorial; C15 on C16 equatorial; S5 on C6 equatorial; C10 on C9 equatorial; O14 on C15 axial; C17 on C16 equatorial | 0.00
- 2: C2 on C3 axial; O7 on C6 equatorial; C15 on C16 equatorial; S5 on C6 equatorial; C10 on C9 equatorial; O14 on C15 axial; C17 on C16 equatorial | 2.20
- 3: C2 on C3 axial; O7 on C6 equatorial; C15 on C16 equatorial; S5 on C6 equatorial; C10 on C9 equatorial; O14 on C15 axial; C17 on C16 equatorial | 2.33
- 4: differs in other angles | 12.17
- 5: differs in other angles | 24.94

C#CCNC(=O)OCC(=O)OC:

- 1: C2-C3-N4-C5 168°; C3-N4-C5-O6 -9°; N4-C5-O7-C8 -175°; C5-O7-C8-C9 73°; O7-C8-C9-O10 6° | 0.00
- 2: C2-C3-N4-C5 -94°; C3-N4-C5-O6 -14°; N4-C5-O7-C8 -176°; C5-O7-C8-C9 74°; O7-C8-C9-O10 6° | 0.69
- 3: C2-C3-N4-C5 103°; C3-N4-C5-O6 11°; N4-C5-O7-C8 176°; C5-O7-C8-C9 -74°; O7-C8-C9-O10 -5° | 0.72
- 4: C2-C3-N4-C5 -174°; C3-N4-C5-O6 1°; N4-C5-O7-C8 -177°; C5-O7-C8-C9 71°; O7-C8-C9-O10 -171° | 3.52
- 5: C2-C3-N4-C5 -172°; C3-N4-C5-O6 7°; N4-C5-O7-C8 -179°; C5-O7-C8-C9 -177°; O7-C8-C9-O10 1° | 8.73

C=Cc1cc(C(=O)OC)ccn1:

- 1: C1-C2-C3-C4 -180°; C4-C5-C6-O7 -1°; C5-C6-O8-C9 180° | 0.00
- 2: C1-C2-C3-C4 -179°; C4-C5-C6-O7 -180°; C5-C6-O8-C9 -180° | 0.17
- 3: C1-C2-C3-C4 2°; C4-C5-C6-O7 0°; C5-C6-O8-C9 180° | 2.39
- 4: C1-C2-C3-C4 -7°; C4-C5-C6-O7 179°; C5-C6-O8-C9 180° | 2.75

CC(C)CC(=O)Nc1ccncn1:

- 1: C1-C2-C4-C5 -172°; C2-C4-C5-O6 41°; C4-C5-N7-C8 -177°; C5-N7-C8-C9 0° | 0.00
- 2: C1-C2-C4-C5 179°; C2-C4-C5-O6 -108°; C4-C5-N7-C8 -177°; C5-N7-C8-C9 -1° | 2.11
- 3: C1-C2-C4-C5 -58°; C2-C4-C5-O6 105°; C4-C5-N7-C8 177°; C5-N7-C8-C9 1° | 2.13
- 4: C1-C2-C4-C5 65°; C2-C4-C5-O6 86°; C4-C5-N7-C8 177°; C5-N7-C8-C9 4° | 4.75
- 5: C1-C2-C4-C5 63°; C2-C4-C5-O6 0°; C4-C5-N7-C8 180°; C5-N7-C8-C9 0° | 7.17

C=CO[C@@H](C=O)/C=C/c1ccc([N+](=O)[O-])cc1:

- 1: C1-C2-O3-C4 0°; C2-O3-C4-C5 70°; O3-C4-C5-O6 -159°; O3-C4-C7-C8 -4°; C7-C8-C9-C10 0° | 0.00
- 2: C1-C2-O3-C4 8°; C2-O3-C4-C5 156°; O3-C4-C5-O6 -172°; O3-C4-C7-C8 -1°; C7-C8-C9-C10 15° | 2.87
- 3: C1-C2-O3-C4 2°; C2-O3-C4-C5 166°; O3-C4-C5-O6 -165°; O3-C4-C7-C8 163°; C7-C8-C9-C10 -165° | 6.75
- 4: C1-C2-O3-C4 -160°; C2-O3-C4-C5 75°; O3-C4-C5-O6 -162°; O3-C4-C7-C8 0°; C7-C8-C9-C10 19° | 9.50